# Reaction thermochemistry, calculated (gas phase, 298.15 K, ±3 kJ/mol)

reaction                                                                                     type                                                                  reaction enthalpy (kJ/mol)  Gibbs energy of reaction (kJ/mol)
OC1C=CNC(O)C1 → OC1C=CNC=C1 + water (O)                                                      reverse of the addition of water to the C=C bond                      38                          -13
OC1C=CNC(Cl)C1 → OC1C=CNC=C1 + hydrogen chloride (Cl)                                        reverse of the addition of hydrogen chloride to the C=C bond          47                          -2
OC1(Cl)C=CNC=C1 + hydrogen chloride (Cl) → OC1C=CNC=C1 + chlorine (ClCl)                     reverse of the chlorination of a saturated carbon                     146                         144
OC1C=CNC(Br)C1 → OC1C=CNC=C1 + hydrogen bromide (Br)                                         reverse of the addition of hydrogen bromide to the C=C bond           57                          9
OC1C=CNCC1O → OC1C=CNC=C1 + water (O)                                                        reverse of the addition of water to the C=C bond                      16                          -36
O=c1cc[nH]cc1 + hydrogen ([H][H]) → OC1C=CNC=C1                                              reverse of the loss of hydrogen from the alcohol                      -1                          31
OC1C=CNC(Br)C1Br → OC1C=CNC=C1 + bromine (BrBr)                                              reverse of the addition of bromine to the C=C bond                    102                         52
OC1C=CNCC1 → OC1C=CNC=C1 + hydrogen ([H][H])                                                 reverse of the hydrogenation of the C=C bond                          87                          50
SC1CCC(Cl)C(S)C1 + hydrogen chloride (Cl) → SC1CCCC(S)C1 + chlorine (ClCl)                   reverse of the chlorination of a saturated carbon                     130                         127
SC1CCCC(S)C1Cl + hydrogen chloride (Cl) → SC1CCCC(S)C1 + chlorine (ClCl)                     reverse of the chlorination of a saturated carbon                     129                         125
O=Cc1nc(F)c(Cl)[nH]1 + hydrogen chloride (Cl) → O=Cc1nc(F)c[nH]1 + chlorine (ClCl)           reverse of the chlorination of the aromatic ring                      100                         99
O=C(O)c1nc(F)c[nH]1 + water (O) → O=Cc1nc(F)c[nH]1 + hydrogen peroxide (OO)                  reverse of the oxidation of the C(=O)-H group with hydrogen peroxide  360                         354
COC(O)c1nc(F)c[nH]1 → O=Cc1nc(F)c[nH]1 + methanol (CO)                                       reverse of the addition of methanol to the carbonyl group             35                          -16
N#CC(O)c1nc(F)c[nH]1 → O=Cc1nc(F)c[nH]1 + hydrogen cyanide (C#N)                             reverse of the addition of hydrogen cyanide to the carbonyl group     32                          -13
ON=Cc1nc(F)c[nH]1 + water (O) → O=Cc1nc(F)c[nH]1 + hydroxylamine (NO)                        reverse of the oxime formation                                        59                          52
O=Cc1nc(F)c([N+](=O)[O-])[nH]1 + water (O) → O=Cc1nc(F)c[nH]1 + nitric acid (O[N+](=O)[O-])  reverse of the nitration of the aromatic ring with nitric acid        94                          89
CN=Cc1nc(F)c[nH]1 + water (O) → O=Cc1nc(F)c[nH]1 + methylamine (CN)                          reverse of the imine formation with methylamine                       -1                          -5
OC(O)c1nc(F)c[nH]1 → O=Cc1nc(F)c[nH]1 + water (O)                                            reverse of the hydration of the carbonyl group                        14                          -31
C#Cc1nc(F)oc1Cl + hydrogen chloride (Cl) → C#Cc1coc(F)n1 + chlorine (ClCl)                   reverse of the chlorination of the aromatic ring                      103                         101
C=Cc1coc(F)n1 → C#Cc1coc(F)n1 + hydrogen ([H][H])                                            reverse of the hydrogenation of the C#C bond to C=C                   188                         150
C#Cc1nc(F)oc1[N+](=O)[O-] + water (O) → C#Cc1coc(F)n1 + nitric acid (O[N+](=O)[O-])          reverse of the nitration of the aromatic ring with nitric acid        81                          77
acetylene (C#C) + Cc1coc(F)n1 → C#Cc1coc(F)n1 + methane (C)                                  reverse of the exchange of groups with methane                        -16                         -15
Cc1nnns1 + fluoroform (FC(F)F) → FC(F)(F)c1nnns1 + methane (C)                               reverse of the exchange of groups with methane                        25                          35
CSN1CC(C#N)CC1Cl + hydrogen chloride (Cl) → CSN1CCC(C#N)C1 + chlorine (ClCl)                 reverse of the chlorination of a saturated carbon                     146                         143
hydrogen cyanide (C#N) + CSN1CCC(C)C1 → CSN1CCC(C#N)C1 + methane (C)                         reverse of the exchange of groups with methane                        -37                         -35
CSN1CC(Cl)C(C#N)C1 + hydrogen chloride (Cl) → CSN1CCC(C#N)C1 + chlorine (ClCl)               reverse of the chlorination of a saturated carbon                     117                         113
CSN1CCC(C(N)=O)C1 → CSN1CCC(C#N)C1 + water (O)                                               reverse of the addition of water to the C≡N bond                      80                          32